Calculated conformers of CN(C)[C@@H]1CC[C@H]2NCS[C@@]21C (gas phase, atoms numbered as in the SMILES, hydrogens last, ±0.1 kcal/mol)

| conformer | shape | ΔE (kcal/mol) |
| --- | --- | --- |
| 1 | C1-N2-C4-C5 -160° | 0.00 |
| 2 | C1-N2-C4-C5 -69° | 0.39 |
| 3 | C1-N2-C4-C5 64° | 2.57 |
| 4 | C1-N2-C4-C5 57° | 3.29 |